## Tautomeric equilibria (calculated, isolated molecules, 298.15 K, machine-learned potential, ±0.4 kcal/mol)

tautomer A: tautomer B, ΔH (A to B) (kcal/mol), ΔG (A to B) (kcal/mol), B at equilibrium (%)
O=CCNC(=O)OCCO: O=C(NC=CO)OCCO, 5.3, 6.1, <1
O=CCNC(=O)OCCO: OC=CN=C(O)OCCO, 24.0, 25.0, <1
O=CCNC(=O)OCCO: O=CCN=C(O)OCCO, 20.3, 20.2, <1
O=CCNC(=O)OCCc1ccccc1: O=CCN=C(O)OCCc1ccccc1, 20.2, 21.6, <1
O=CCNC(=O)OCCc1ccccc1: O=C(NC=CO)OCCc1ccccc1, 4.2, 5.6, <1
O=CCNC(=O)OCCc1ccccc1: OC=CN=C(O)OCCc1ccccc1, 21.1, 21.7, <1
O=CCNC(=O)OCCl: OC=CN=C(O)OCCl, 20.0, 20.5, <1
O=CCNC(=O)OCCl: O=C(NC=CO)OCCl, 5.8, 6.2, <1
O=CCNC(=O)OCCl: O=CCN=C(O)OCCl, 19.9, 19.9, <1
O=CCNC(=O)OCO: O=C(NC=CO)OCO, 6.1, 5.8, <1
O=CCNC(=O)OCO: O=CCN=C(O)OCO, 19.0, 19.3, <1
O=CCNC(=O)OCO: OC=CN=C(O)OCO, 23.9, 24.4, <1
O=CCNC(=O)OCS: O=C(NC=CO)OCS, 6.1, 5.8, <1
O=CCNC(=O)OCS: OC=CN=C(O)OCS, 23.3, 23.2, <1
O=CCNC(=O)OCS: O=CCN=C(O)OCS, 20.8, 21.6, <1
O=CCOC(=O)NCC(F)(F)F: OC=COC(O)=NCC(F)(F)F, 25.7, 26.4, <1
O=CCOC(=O)NCC(F)(F)F: O=C(NCC(F)(F)F)OC=CO, 7.1, 7.0, <1
O=CCOC(=O)NCC(F)(F)F: O=CCOC(O)=NCC(F)(F)F, 18.0, 18.2, <1